**Calculated conformers (gas phase, atoms numbered as in the SMILES, hydrogens last, ±0.4 kJ/mol)**

C=C[C@H](C#CC)C[C@@H](C=C)c1ccc(N)cc1:

conformer: shape | ΔE (kJ/mol)
- 1: C1-C2-C3-C4 -118°; C2-C3-C7-C8 -64°; C3-C7-C8-C9 177°; C7-C8-C9-C10 3°; C7-C8-C11-C12 115° | 0.0
- 2: C1-C2-C3-C4 -122°; C2-C3-C7-C8 -62°; C3-C7-C8-C9 179°; C7-C8-C9-C10 -115°; C7-C8-C11-C12 -54° | 0.5
- 3: C1-C2-C3-C4 3°; C2-C3-C7-C8 -172°; C3-C7-C8-C9 67°; C7-C8-C9-C10 -112°; C7-C8-C11-C12 134° | 1.1
- 4: C1-C2-C3-C4 9°; C2-C3-C7-C8 -57°; C3-C7-C8-C9 -177°; C7-C8-C9-C10 -113°; C7-C8-C11-C12 126° | 3.1
- 5: C1-C2-C3-C4 -122°; C2-C3-C7-C8 -174°; C3-C7-C8-C9 70°; C7-C8-C9-C10 13°; C7-C8-C11-C12 98° | 4.0

CP(C)c1cc(N[C@H](N2CCNC2)S(C)(=O)=O)ncc1S(C)(=O)=O:

- 1: C1-P2-C4-C5 94°; C5-C6-N7-C8 -160°; C6-N7-C8-N9 -125°; N7-C8-N9-C10 75°; N7-C8-S14-C15 174° | 0.0
- 2: C1-P2-C4-C5 -7°; C5-C6-N7-C8 -167°; C6-N7-C8-N9 -133°; N7-C8-N9-C10 161°; N7-C8-S14-C15 -77° | 4.2
- 3: C1-P2-C4-C5 8°; C5-C6-N7-C8 -177°; C6-N7-C8-N9 -100°; N7-C8-N9-C10 -44°; N7-C8-S14-C15 170° | 7.7
- 4: C1-P2-C4-C5 95°; C5-C6-N7-C8 -22°; C6-N7-C8-N9 -139°; N7-C8-N9-C10 50°; N7-C8-S14-C15 55° | 12.0
- 5: C1-P2-C4-C5 -93°; C5-C6-N7-C8 -23°; C6-N7-C8-N9 53°; N7-C8-N9-C10 52°; N7-C8-S14-C15 79° | 14.8

COc1ccc([C@@H]2C=C[C@H](F)C=C2)cc1:

- 1: C1-O2-C3-C4 0°; C5-C6-C7-C8 -118° | 0.0
- 2: C1-O2-C3-C4 -179°; C5-C6-C7-C8 -117° | 0.1